**Computed geometry (gas phase, Å, at the energy minimum)**

**O=C(/C=C\[C@H](O)Cl)CO, C5H7ClO3**

Rotational constants (GHz): 2.895, 0.665, 0.644

16
C5H7ClO3
O 0.6333 1.3001 0.2025
C 0.3353 0.2631 0.7775
C -0.3181 -0.9024 0.1629
C -0.7167 -1.0707 -1.1082
C -0.5727 -0.1764 -2.3043
O 0.4954 0.6569 -2.3625
Cl -2.1754 0.7260 -2.3839
C 0.6261 0.1463 2.2531
O 1.2146 1.3010 2.7634
H -0.5395 -1.7036 0.8572
H -1.2511 -1.9867 -1.3301
H -0.5792 -0.7750 -3.2093
H 0.5870 1.1053 -1.5013
H -0.3167 -0.0726 2.7665
H 1.2780 -0.7232 2.3965
H 1.2998 1.9118 2.0201

**O=C(/C=C/[C@H](O)Cl)c1ccccc1, C10H9ClO2**

Rotational constants (GHz): 1.928, 0.270, 0.244

22
C10H9ClO2
O 1.2114 0.2630 -1.9110
C 0.5820 0.0914 -0.8825
C 0.8681 -1.0730 0.0013
C 1.7245 -2.0120 -0.4020
C 2.0796 -3.2032 0.4129
O 1.4277 -3.1793 1.6297
Cl 3.8840 -3.2096 0.6453
C -0.4841 1.0539 -0.4773
C -1.4221 0.7672 0.5154
C -2.4068 1.6954 0.8370
C -2.4525 2.9175 0.1779
C -1.5189 3.2092 -0.8143
C -0.5441 2.2805 -1.1440
H 0.4014 -1.1482 0.9707
H 2.2015 -1.9293 -1.3697
H 1.8947 -4.1248 -0.1380
H 1.6762 -3.9640 2.1239
H -1.4060 -0.1817 1.0308
H -3.1342 1.4636 1.6016
H -3.2130 3.6413 0.4348
H -1.5544 4.1596 -1.3275
H 0.1852 2.4825 -1.9149

**O=C(/C=C/[C@H](O)F)C(F)(F)F, C5H4F4O2**

Rotational constants (GHz): 2.398, 0.483, 0.442

15
C5H4F4O2
O -0.8404 0.6930 2.2303
C -0.0227 0.8828 1.3667
C 0.1053 0.0998 0.1192
C -0.7771 -0.8627 -0.1483
C -0.7334 -1.7037 -1.3804
O 0.2003 -1.2110 -2.2601
F -1.9937 -1.6751 -1.9594
C 1.0041 2.0221 1.5225
F 2.2436 1.5186 1.5018
F 0.8969 2.8753 0.4993
F 0.8396 2.6888 2.6470
H 0.9101 0.3298 -0.5635
H -1.5820 -1.0724 0.5443
H -0.5509 -2.7529 -1.1351
H 0.3004 -1.8324 -2.9844